Vibrations (computed, gas phase, harmonic)

**O=C1C[C@H](c2cccs2)C(=O)N1, C8H7NO2S**

Frequencies (harmonic, cm-1): 7, 23, 93, 128, 185, 269, 316, 406, 489, 496, 553, 571, 615, 624, 635, 667, 693, 711, 750, 777, 840, 865, 873, 917, 925, 958, 1058, 1065, 1101, 1173, 1193, 1222, 1234, 1266, 1303, 1320, 1360, 1376, 1402, 1472, 1484, 1583, 1807, 1849, 3078, 3086, 3136, 3212, 3228, 3257, 3622
Zero-point energy: 3.799 eV
Entropy at 298.15 K (vibrations below 60 cm^-1 counted as 60): 420.4 J/(mol K)
Rotational constants (GHz): 1.714, 0.570, 0.497

**O=C1NC(=O)[C@H](B(O)O)[C@H]1Br, C4H5BBrNO4**

Frequencies (harmonic, cm-1): 25, 70, 121, 131, 147, 180, 254, 358, 396, 419, 529, 544, 598, 617, 628, 654, 664, 721, 732, 800, 867, 896, 963, 1028, 1081, 1109, 1150, 1194, 1207, 1266, 1278, 1362, 1372, 1384, 1468, 1787, 1846, 3062, 3148, 3621, 3737, 3851
Zero-point energy: 2.930 eV
Entropy at 298.15 K (vibrations below 60 cm^-1 counted as 60): 429.5 J/(mol K)
Rotational constants (GHz): 1.092, 0.575, 0.460

**O=C1NC(=O)[C@H](B(O)O)[C@H]1Oc1ccccc1, C10H10BNO5**

Frequencies (harmonic, cm-1): 31, 48, 61, 78, 109, 143, 150, 175, 215, 240, 305, 360, 399, 416, 420, 490, 517, 542, 559, 603, 617, 625, 628, 639, 669, 705, 710, 730, 744, 765, 841, 845, 882, 913, 920, 973, 985, 1000, 1015, 1033, 1045, 1064, 1089, 1104, 1109, 1158, 1171, 1199, 1209, 1238, 1274, 1307, 1330, 1360, 1367, 1374, 1380, 1389, 1459, 1492, 1534, 1640, 1651, 1785, 1853, 3053, 3082, 3186, 3193, 3206, 3213, 3221, 3623, 3729, 3846
Zero-point energy: 5.519 eV
Entropy at 298.15 K (vibrations below 60 cm^-1 counted as 60): 505.5 J/(mol K)
Rotational constants (GHz): 0.724, 0.330, 0.266